# Bonds broken and formed (calculated, isolated molecules, 298.15 K, bond dissociation enthalpies in kcal/mol, from a machine-learned potential, ±0.5 kcal/mol)

NC(=O)C=CCC(N)=O + CCl → CCC(N)=O + NC(=O)C=CCl: ΔH 3.0 kcal/mol
  broken: C-C in NC(=O)C=CCC(N)=O 100.7, C-Cl in CCl 83.6
  formed: C-C in CCC(N)=O 86.6, C-Cl in NC(=O)C=CCl 94.7